Isomers, calculated (isolated molecules, 298.15 K)

C15H21N5O2 (±4 kJ/mol)

isomer: ΔH relative to the lowest isomer listed (kJ/mol)
C=C[C@H]1CN[C@@](Oc2ccc3nn[nH]c3c2)([C@H](C)CNO)C1: 418
O=C(Cc1ccnnn1)N1C[C@H]2NCOC[C@]23CCCC[C@H]13: 258
CO[C@H](CCn1cccc1C)NC(=O)c1ccncc1NN: 213
Cc1ccc(N)c2c1nc(N)n2C(=O)[C@H]1C[C@@H](CN)[C@H](O)C1: 0

C12H16N8O2 (±1.3 kJ/mol)

O=C(Nc1cc2n[nH]nc2nn1)N[C@]12CCO[C@@H]1CCCN2: 15
O=C(Nc1cc2n[nH]nc2nn1)N[C@]12CCO[C@H]1CCCN2: 0